Computed bond dissociation enthalpies (isolated molecules, 298.15 K, some bonds left out, machine-learned potential, ±0.02 eV):

N#CCC=CC[N+](=O)[O-]:

bond: radicals formed; bond dissociation enthalpy (eV)
C-C: [C]#N + [CH2]C=CC[N+](=O)[O-]; 4.533
C-C: [CH2]C#N + [CH]=CC[N+](=O)[O-]; 4.067
C-C: [CH]=CCC#N + [CH2][N+](=O)[O-]; 4.375
C-H: N#C[CH]C=CC[N+](=O)[O-] + hydrogen atom, [H]; 3.561
C-H: N#CC[C]=CC[N+](=O)[O-] + hydrogen atom, [H]; 4.811
C-H: N#CCC=[C]C[N+](=O)[O-] + hydrogen atom, [H]; 4.825
C-H: N#CCC=C[CH][N+](=O)[O-] + hydrogen atom, [H]; 3.686
C-N: [CH2]C=CCC#N + O=[N+][O-]; 1.962

NC(=O)CC=CCBr:

C-N: amino radical, [NH2] + O=[C]CC=CCBr; 4.325
C-C: N[C]=O + [CH2]C=CCBr; 3.139
C-C: [CH2]C(N)=O + [CH]=CCBr; 4.304
C-C: [CH]=CCC(N)=O + [CH2]Br; 4.437
C-Br: [CH2]C=CCC(N)=O + bromine atom, [Br]; 2.461
N-H: [NH]C(=O)CC=CCBr + hydrogen atom, [H]; 4.905
C-H: NC(=O)C[C]=CCBr + hydrogen atom, [H]; 4.729
C-H: NC(=O)CC=[C]CBr + hydrogen atom, [H]; 4.700
C-H: NC(=O)CC=C[CH]Br + hydrogen atom, [H]; 3.809